Isomers of C8H14O (computed, gas phase, 298.15 K, ±0.008 eV):

{"isomer": "C1CC[C@H]2CO[C@H]2CC1", "enthalpy_above_the_lowest_of_these_ev": 0.000}
{"isomer": "C1CC[C@H]2CO[C@@H]2CC1", "enthalpy_above_the_lowest_of_these_ev": 0.172}